## Geometry and vibrations of C#CC/C(C)=C\c1ccc(C)cc1, C13H14 (calculated, isolated molecules, Å, at the energy minimum)

27
C13H14
C -0.6281 2.0262 -2.4018
H 2.2239 0.3435 -3.7781
H 2.1791 1.9652 -3.1077
H 0.2852 -2.8088 2.7663
C -1.1022 -1.1944 2.5032
C 0.8910 -1.5212 1.1670
H 1.7818 -2.0966 0.9492
H -0.2275 0.2404 -3.4034
H -0.8641 0.0422 -1.7763
H -1.2856 4.1959 -2.3957
C -2.0298 -1.6393 3.5979
C 1.2376 0.4924 -1.8796
H 2.5946 -0.1191 -0.4351
H -2.4845 -0.7858 4.0978
C -0.1799 0.6324 -2.3844
H 3.2953 0.7700 -2.4337
H -2.2386 0.5523 1.9994
H -1.5010 -2.2305 4.3432
H -2.8362 -2.2551 3.1974
H -0.7406 1.2765 0.1978
C -0.9740 3.1812 -2.3956
C -0.5276 0.3589 0.7297
C 0.6110 -0.3842 0.4032
C -1.3679 -0.0452 1.7603
C 2.2998 0.9115 -2.8487
C 0.0463 -1.9220 2.1931
C 1.5420 0.0133 -0.6654

Vibrational wavenumbers, cm⁻¹: 20, 44, 51, 75, 127, 138, 186, 203, 290, 305, 332, 354, 372, 397, 418, 456, 508, 578, 600, 644, 649, 651, 727, 777, 821, 828, 859, 873, 881, 935, 966, 974, 994, 1009, 1039, 1051, 1064, 1068, 1133, 1180, 1205, 1227, 1245, 1279, 1311, 1325, 1344, 1386, 1417, 1418, 1438, 1477, 1489, 1496, 1498, 1502, 1554, 1612, 1662, 1715, 2172, 3025, 3036, 3038, 3085, 3099, 3104, 3127, 3127, 3137, 3166, 3169, 3183, 3189, 3463
Zero-point energy: 6.156 eV
Entropy at 298.15 K (vibrations below 60 cm^-1 counted as 60): 480.3 J/(mol K)
Rotational constants (GHz): 1.585, 0.432, 0.354